## Bond strengths, computed (gas phase, 298.15 K, some bonds left out, machine-learned potential, ±2 kJ/mol)

### CC(=O)CC(=O)OCO

bond	radicals formed	bond dissociation enthalpy (kJ/mol)
C-C	acetyl radical (C[C]=O) + [CH2]C(=O)OCO	326.0
C-C	methyl radical ([CH3]) + O=[C]CC(=O)OCO	357.9
C-C	[CH2]C(C)=O + O=[C]OCO	364.0
C-H	CC(=O)[CH]C(=O)OCO + hydrogen atom ([H])	387.5
C-O	CC(=O)CC([O])=O + [CH2]O	393.3
C-H	[CH2]C(=O)CC(=O)OCO + hydrogen atom ([H])	403.7
C-H	CC(=O)CC(=O)O[CH]O + hydrogen atom ([H])	413.2
C-O	CC(=O)C[C]=O + [O]CO	413.7
C-O	[CH2]OC(=O)CC(C)=O + hydroxyl radical ([OH])	422.7
O-H	CC(=O)CC(=O)OC[O] + hydrogen atom ([H])	449.7

### CC(=O)CC(=O)OCS

bond	radicals formed	bond dissociation enthalpy (kJ/mol)
C-S	[CH2]OC(=O)CC(C)=O + sulfanyl radical ([SH])	314.5
C-C	acetyl radical (C[C]=O) + [CH2]C(=O)OCS	327.0
C-O	CC(=O)CC([O])=O + [CH2]S	353.2
C-C	methyl radical ([CH3]) + O=[C]CC(=O)OCS	359.0
C-C	[CH2]C(C)=O + O=[C]OCS	364.3
S-H	CC(=O)CC(=O)OC[S] + hydrogen atom ([H])	367.3
C-H	CC(=O)[CH]C(=O)OCS + hydrogen atom ([H])	387.7
C-H	[CH2]C(=O)CC(=O)OCS + hydrogen atom ([H])	404.3
C-H	CC(=O)CC(=O)O[CH]S + hydrogen atom ([H])	408.4
C-O	CC(=O)C[C]=O + [O]CS	416.1

### CC(=O)COC(=O)CN

bond	radicals formed	bond dissociation enthalpy (kJ/mol)
C-H	CC(=O)COC(=O)[CH]N + hydrogen atom ([H])	334.3
C-C	acetyl radical (C[C]=O) + [CH2]OC(=O)CN	339.5
C-N	[CH2]C(=O)OCC(C)=O + amino radical ([NH2])	343.0
C-C	methyl radical ([CH3]) + NCC(=O)OC[C]=O	355.3
C-C	CC(=O)CO[C]=O + [CH2]N	367.1
C-H	CC(=O)[CH]OC(=O)CN + hydrogen atom ([H])	373.7
C-H	[CH2]C(=O)COC(=O)CN + hydrogen atom ([H])	403.3
C-O	CC(=O)C[O] + NC[C]=O	410.3
N-H	CC(=O)COC(=O)C[NH] + hydrogen atom ([H])	418.5

### CC(=O)COC(=O)CS

bond	radicals formed	bond dissociation enthalpy (kJ/mol)
C-S	[CH2]C(=O)OCC(C)=O + sulfanyl radical ([SH])	290.4
C-C	acetyl radical (C[C]=O) + [CH2]OC(=O)CS	343.5
C-O	[CH2]C(C)=O + [O]C(=O)CS	344.8
C-H	CC(=O)COC(=O)[CH]S + hydrogen atom ([H])	353.3
C-C	methyl radical ([CH3]) + O=[C]COC(=O)CS	359.7
C-C	CC(=O)CO[C]=O + [CH2]S	364.7
S-H	CC(=O)COC(=O)C[S] + hydrogen atom ([H])	367.8
C-H	CC(=O)[CH]OC(=O)CS + hydrogen atom ([H])	379.4
C-H	[CH2]C(=O)COC(=O)CS + hydrogen atom ([H])	408.4
C-O	CC(=O)C[O] + O=[C]CS	412.2

### CC(C)CC(=O)OCF

bond	radicals formed	bond dissociation enthalpy (kJ/mol)
C-C	isopropyl radical (C[CH]C) + [CH2]C(=O)OCF	354.9
C-C	methyl radical ([CH3]) + C[CH]CC(=O)OCF	371.8
C-O	CC(C)CC([O])=O + [CH2]F	392.6
C-H	CC(C)[CH]C(=O)OCF + hydrogen atom ([H])	394.5
C-C	[CH2]C(C)C + O=[C]OCF	395.5
C-O	CC(C)C[C]=O + [O]CF	396.7
C-H	C[C](C)CC(=O)OCF + hydrogen atom ([H])	406.3
C-H	CC(C)CC(=O)O[CH]F + hydrogen atom ([H])	424.9
C-H	[CH2]C(C)CC(=O)OCF + hydrogen atom ([H])	428.4
C-F	[CH2]OC(=O)CC(C)C + fluorine atom ([F])	481.3

### CC(C)CC(=O)OCN

bond	radicals formed	bond dissociation enthalpy (kJ/mol)
C-C	isopropyl radical (C[CH]C) + [CH2]C(=O)OCN	354.4
C-O	CC(C)CC([O])=O + [CH2]N	363.5
C-C	methyl radical ([CH3]) + C[CH]CC(=O)OCN	374.1
C-N	[CH2]OC(=O)CC(C)C + amino radical ([NH2])	378.0
C-C	[CH2]C(C)C + NCO[C]=O	387.5
C-H	CC(C)[CH]C(=O)OCN + hydrogen atom ([H])	395.3
C-H	CC(C)CC(=O)O[CH]N + hydrogen atom ([H])	405.1
C-H	C[C](C)CC(=O)OCN + hydrogen atom ([H])	406.0
C-O	CC(C)C[C]=O + NC[O]	415.0
C-H	[CH2]C(C)CC(=O)OCN + hydrogen atom ([H])	426.2
N-H	CC(C)CC(=O)OC[NH] + hydrogen atom ([H])	432.9